Computed conformers (gas phase, atoms numbered as in the SMILES, hydrogens last, ±0.1 kcal/mol)

N#Cc1ccc(CC(=S)CC(=O)O)cc1

| conformer | shape | ΔE (kcal/mol) |
| --- | --- | --- |
| 1 | C5-C6-C7-C8 73°; C6-C7-C8-S9 -129°; C7-C8-C10-C11 58°; C8-C10-C11-O12 -9°; C10-C11-O13-H22 180° | 0.00 |
| 2 | C5-C6-C7-C8 -104°; C6-C7-C8-S9 -126°; C7-C8-C10-C11 61°; C8-C10-C11-O12 -22°; C10-C11-O13-H22 178° | 0.03 |
| 3 | C5-C6-C7-C8 101°; C6-C7-C8-S9 115°; C7-C8-C10-C11 -64°; C8-C10-C11-O12 63°; C10-C11-O13-H22 180° | 0.13 |
| 4 | C5-C6-C7-C8 80°; C6-C7-C8-S9 21°; C7-C8-C10-C11 75°; C8-C10-C11-O12 -8°; C10-C11-O13-H22 180° | 0.91 |

NC(=O)C(=S)CB(O)O

| conformer | shape | ΔE (kcal/mol) |
| --- | --- | --- |
| 1 | H10-N1-C2-O3 -6°; N1-C2-C4-S5 -18°; C2-C4-C6-B7 76°; C4-C6-B7-O8 121°; C6-B7-O8-H14 179°; hydrogen bond O9-H···O3 1.82 Å | 0.00 |
| 2 | H10-N1-C2-O3 -4°; N1-C2-C4-S5 -12°; C2-C4-C6-B7 77°; C4-C6-B7-O8 -66°; C6-B7-O8-H14 2°; hydrogen bond O8-H···O3 1.87 Å | 2.52 |
| 3 | H10-N1-C2-O3 -7°; N1-C2-C4-S5 -16°; C2-C4-C6-B7 54°; C4-C6-B7-O8 43°; C6-B7-O8-H14 -179° | 6.26 |

NC(=O)C(=S)CCO

| conformer | shape | ΔE (kcal/mol) |
| --- | --- | --- |
| 1 | H9-N1-C2-O3 -175°; N1-C2-C4-S5 -8°; C2-C4-C6-C7 88°; C4-C6-C7-O8 -53°; C6-C7-O8-H15 -32°; hydrogen bond O8-H···O3 2.04 Å | 0.00 |
| 2 | H9-N1-C2-O3 -7°; N1-C2-C4-S5 -22°; C2-C4-C6-C7 82°; C4-C6-C7-O8 -82°; C6-C7-O8-H15 32°; hydrogen bond O8-H···O3 1.85 Å | 0.35 |
| 3 | H9-N1-C2-O3 2°; N1-C2-C4-S5 0°; C2-C4-C6-C7 82°; C4-C6-C7-O8 71°; C6-C7-O8-H15 -58° | 1.77 |
| 4 | H9-N1-C2-O3 4°; N1-C2-C4-S5 8°; C2-C4-C6-C7 71°; C4-C6-C7-O8 61°; C6-C7-O8-H15 -177° | 2.08 |

NC(=O)C(=S)COC(F)(F)F

| conformer | shape | ΔE (kcal/mol) |
| --- | --- | --- |
| 1 | H12-N1-C2-O3 -1°; N1-C2-C4-S5 -1°; C2-C4-C6-O7 -179°; C4-C6-O7-C8 -180°; C6-O7-C8-F9 -60° | 0.00 |
| 2 | H12-N1-C2-O3 0°; N1-C2-C4-S5 1°; C2-C4-C6-O7 -177°; C4-C6-O7-C8 -104°; C6-O7-C8-F9 174° | 0.12 |
| 3 | H12-N1-C2-O3 169°; N1-C2-C4-S5 27°; C2-C4-C6-O7 67°; C4-C6-O7-C8 -165°; C6-O7-C8-F9 -178° | 2.02 |
| 4 | H12-N1-C2-O3 168°; N1-C2-C4-S5 34°; C2-C4-C6-O7 54°; C4-C6-O7-C8 80°; C6-O7-C8-F9 177° | 2.12 |

NC(=O)C(=S)COc1ccccc1

| conformer | shape | ΔE (kcal/mol) |
| --- | --- | --- |
| 1 | H14-N1-C2-O3 180°; N1-C2-C4-S5 1°; C2-C4-C6-O7 -178°; C4-C6-O7-C8 79°; C6-O7-C8-C9 179° | 0.00 |
| 2 | H14-N1-C2-O3 180°; N1-C2-C4-S5 1°; C2-C4-C6-O7 -180°; C4-C6-O7-C8 -179°; C6-O7-C8-C9 -1° | 0.28 |
| 3 | H14-N1-C2-O3 167°; N1-C2-C4-S5 38°; C2-C4-C6-O7 56°; C4-C6-O7-C8 75°; C6-O7-C8-C9 7° | 2.24 |

NC(=O)C(=S)Cc1ccc(F)cc1

| conformer | shape | ΔE (kcal/mol) |
| --- | --- | --- |
| 1 | H14-N1-C2-O3 -174°; N1-C2-C4-S5 -13°; C2-C4-C6-C7 -80°; C4-C6-C7-C8 -86° | 0.00 |
| 2 | H14-N1-C2-O3 172°; N1-C2-C4-S5 16°; C2-C4-C6-C7 78°; C4-C6-C7-C8 83° | 0.00 |